# Enthalpies of homolysis (computed, isolated molecules, 298.15 K, some bonds left out, machine-learned potential, ±0.5 kcal/mol)

## CC(C)(C)c1cc(F)cc(C#N)c1

bond	radicals formed	enthalpy of homolysis (kcal/mol)
C-C	[CH3] (methyl radical) + C[C](C)c1cc(F)cc(C#N)c1	75.8
C-C	C[C](C)C (tert-butyl radical) + N#Cc1c[c]cc(F)c1	100.3
C-F	CC(C)(C)c1c[c]cc(C#N)c1 + [F] (fluorine atom)	126.1
C-C	CC(C)(C)c1c[c]cc(F)c1 + [C]#N	133.1
C-H	[CH2]C(C)(C)c1cc(F)cc(C#N)c1 + [H] (hydrogen atom)	102.2
C-H	CC(C)(C)c1[c]c(F)cc(C#N)c1 + [H] (hydrogen atom)	114.3
C-H	CC(C)(C)c1cc(F)[c]c(C#N)c1 + [H] (hydrogen atom)	117.4
C-H	CC(C)(C)c1[c]c(C#N)cc(F)c1 + [H] (hydrogen atom)	114.1

## CN(C)C1CC(Cl)OC1=O

bond	radicals formed	enthalpy of homolysis (kcal/mol)
C-N	[CH3] (methyl radical) + C[N]C1CC(Cl)OC1=O	77.7
C-N	C[N]C + O=C1[CH]CC(Cl)O1	73.7
C-Cl	CN(C)C1C[CH]OC1=O + [Cl] (chlorine atom)	83.4
C-H	[CH2]N(C)C1CC(Cl)OC1=O + [H] (hydrogen atom)	95.2
C-H	CN(C)[C]1CC(Cl)OC1=O + [H] (hydrogen atom)	79.6
C-H	CN(C)C1[CH]C(Cl)OC1=O + [H] (hydrogen atom)	99.2
C-H	CN(C)C1C[C](Cl)OC1=O + [H] (hydrogen atom)	97.7

## BrC=Cc1ccco1

bond	radicals formed	enthalpy of homolysis (kcal/mol)
C-Br	[Br] (bromine atom) + [CH]=Cc1ccco1	81.6
C-C	[CH]=CBr + [c]1ccco1	125.2
C-H	Br[C]=Cc1ccco1 + [H] (hydrogen atom)	109.7
C-H	BrC=[C]c1ccco1 + [H] (hydrogen atom)	102.7
C-H	BrC=Cc1[c]cco1 + [H] (hydrogen atom)	119.5
C-H	BrC=Cc1c[c]co1 + [H] (hydrogen atom)	120.1
C-H	BrC=Cc1cc[c]o1 + [H] (hydrogen atom)	120.0

## COC(=O)c1cccc(C2CC2)c1C#N

bond	radicals formed	enthalpy of homolysis (kcal/mol)
C-O	[CH3] (methyl radical) + N#Cc1c(C([O])=O)cccc1C1CC1	88.2
C-O	C[O] (methoxy radical) + N#Cc1c([C]=O)cccc1C1CC1	99.7
C-C	CO[C]=O + N#Cc1[c]cccc1C1CC1	105.5
C-C	COC(=O)c1ccc[c]c1C#N + [CH]1CC1	114.6
C-C	COC(=O)c1[c]c(C2CC2)ccc1 + [C]#N	130.2
C-H	[CH2]OC(=O)c1cccc(C2CC2)c1C#N + [H] (hydrogen atom)	99.6
C-H	COC(=O)c1[c]ccc(C2CC2)c1C#N + [H] (hydrogen atom)	115.5
C-H	COC(=O)c1c[c]cc(C2CC2)c1C#N + [H] (hydrogen atom)	113.1
C-H	COC(=O)c1cc[c]c(C2CC2)c1C#N + [H] (hydrogen atom)	112.2
C-H	COC(=O)c1cccc([C]2CC2)c1C#N + [H] (hydrogen atom)	96.6
C-H	COC(=O)c1cccc(C2[CH]C2)c1C#N + [H] (hydrogen atom)	108.2

## N#CCN=CCS

bond	radicals formed	enthalpy of homolysis (kcal/mol)
C-C	[C]#N + [CH2]N=CCS	105.0
C-N	[CH2]C#N + [N]=CCS	65.8
C-C	[CH]=NCC#N + [CH2]S	85.6
C-S	[CH2]C=NCC#N + [SH] (sulfanyl radical)	64.0
C-H	N#C[CH]N=CCS + [H] (hydrogen atom)	82.9
C-H	N#CCN=[C]CS + [H] (hydrogen atom)	99.6
C-H	N#CCN=C[CH]S + [H] (hydrogen atom)	82.3
S-H	N#CCN=CC[S] + [H] (hydrogen atom)	87.9

## CN(CO)C(=O)CC=O

bond	radicals formed	enthalpy of homolysis (kcal/mol)
C-N	[CH3] (methyl radical) + O=CCC(=O)[N]CO	91.0
C-N	C[N]C(=O)CC=O + [CH2]O	92.5
C-O	[CH2]N(C)C(=O)CC=O + [OH] (hydroxyl radical)	91.4
C-N	C[N]CO + O=[C]CC=O	93.3
C-C	CN([C]=O)CO + [CH2]C=O	78.7
C-C	[CH2]C(=O)N(C)CO + [CH]=O (formyl radical)	78.9
C-H	[CH2]N(CO)C(=O)CC=O + [H] (hydrogen atom)	93.3
O-H	CN(C[O])C(=O)CC=O + [H] (hydrogen atom)	107.3
C-H	CN(CO)C(=O)[CH]C=O + [H] (hydrogen atom)	89.8
C-H	CN(CO)C(=O)C[C]=O + [H] (hydrogen atom)	89.4

## CC(=O)C1CCN1

bond	radicals formed	enthalpy of homolysis (kcal/mol)
C-C	[CH3] (methyl radical) + O=[C]C1CCN1	84.9
C-C	C[C]=O (acetyl radical) + [CH]1CCN1	81.2
C-H	[CH2]C(=O)C1CCN1 + [H] (hydrogen atom)	96.4
C-H	CC(=O)[C]1CCN1 + [H] (hydrogen atom)	79.9
C-H	CC(=O)C1[CH]CN1 + [H] (hydrogen atom)	100.9
C-H	CC(=O)C1C[CH]N1 + [H] (hydrogen atom)	95.4
N-H	CC(=O)C1CC[N]1 + [H] (hydrogen atom)	95.2

## CC(=O)Nc1cccc2cc(F)[nH]c12

bond	radicals formed	enthalpy of homolysis (kcal/mol)
C-C	[CH3] (methyl radical) + O=[C]Nc1cccc2cc(F)[nH]c12	90.0
C-N	C[C]=O (acetyl radical) + [NH]c1cccc2cc(F)[nH]c12	81.1
C-N	CC([NH])=O + Fc1cc2ccc[c]c2[nH]1	113.8
C-F	CC(=O)Nc1cccc2c[c][nH]c12 + [F] (fluorine atom)	129.9
C-H	[CH2]C(=O)Nc1cccc2cc(F)[nH]c12 + [H] (hydrogen atom)	98.0
N-H	CC(=O)[N]c1cccc2cc(F)[nH]c12 + [H] (hydrogen atom)	92.6
C-H	CC(=O)Nc1[c]ccc2cc(F)[nH]c12 + [H] (hydrogen atom)	113.5
C-H	CC(=O)Nc1c[c]cc2cc(F)[nH]c12 + [H] (hydrogen atom)	113.3
C-H	CC(=O)Nc1cc[c]c2cc(F)[nH]c12 + [H] (hydrogen atom)	113.9
C-H	CC(=O)Nc1cccc2[c]c(F)[nH]c12 + [H] (hydrogen atom)	121.7
N-H	CC(=O)Nc1cccc2c1[N]C(F)=C2 + [H] (hydrogen atom)	85.4